Computed geometry (gas phase, Å, at the energy minimum)

C=C(C)/C=C/N(C)CS(C)(=O)=O, C8H15NO2S

27
C8H15NO2S
C 2.4230 -2.2532 -1.8186
C 1.9269 -1.6246 -0.7411
C 2.8108 -1.2766 0.4220
C 0.5165 -1.2609 -0.6837
C -0.0459 -0.6366 0.3694
N -1.3858 -0.3307 0.5150
C -2.2996 -0.6696 -0.5575
C -1.7411 0.7230 1.4050
S -1.7243 2.3863 0.6919
C -0.0599 2.6127 0.1434
O -1.9836 3.3046 1.7633
O -2.5689 2.3704 -0.4690
H 3.4674 -2.5239 -1.8771
H 1.7906 -2.5072 -2.6584
H 2.8160 -0.2003 0.6047
H 3.8335 -1.5927 0.2321
H 2.4662 -1.7610 1.3370
H -0.0873 -1.5239 -1.5427
H 0.5580 -0.3534 1.2230
H -2.2291 -1.7379 -0.7585
H -2.0860 -0.1173 -1.4755
H -3.3123 -0.4277 -0.2480
H -2.7692 0.6227 1.7567
H -1.0724 0.7492 2.2650
H -0.0375 3.6081 -0.2950
H 0.1834 1.8588 -0.6005
H 0.6105 2.5618 0.9971

Rotational constants (GHz): 1.601, 0.403, 0.369

C=C(C)/C=C\N(C)Cc1ccco1, C11H15NO

28
C11H15NO
C 1.7138 -1.7064 -1.1518
C 1.6314 -0.3726 -1.2693
C 2.8112 0.5114 -0.9784
C 0.4399 0.3165 -1.7685
C -0.8729 0.0784 -1.5627
N -1.5107 -0.8180 -0.7205
C -2.9607 -0.6966 -0.6859
C -0.9145 -1.1521 0.5653
C -0.5076 0.0279 1.3778
C 0.6673 0.3977 1.9446
C 0.4247 1.6481 2.6019
C -0.8773 1.9411 2.3754
O -1.4677 0.9636 1.6352
H 0.8881 -2.3455 -1.4330
H 2.6254 -2.1801 -0.8130
H 3.6751 -0.0699 -0.6616
H 3.0863 1.0785 -1.8697
H 2.5646 1.2356 -0.2007
H 0.6389 1.1505 -2.4320
H -1.5666 0.6811 -2.1372
H -3.3351 -0.5790 -1.6996
H -3.2965 0.1500 -0.0796
H -3.3863 -1.6105 -0.2756
H -1.6522 -1.7429 1.1091
H -0.0261 -1.7683 0.4328
H 1.5916 -0.1494 1.8840
H 1.1239 2.2470 3.1572
H -1.5081 2.7638 2.6558

Rotational constants (GHz): 0.974, 0.756, 0.515